**Isomers, calculated (isolated molecules, 298.15 K)**

**C10H17N5S (±1.1 kJ/mol)**

isomer: enthalpy above the lowest of these (kJ/mol)
CN(c1cnn[nH]1)[C@H]1CCC[C@H]2SCN[C@@H]21: 0.0
CN(c1cnn[nH]1)[C@H]1CCC[C@H]2SCN[C@H]21: 4.0
CN(c1cnn[nH]1)[C@H]1CCC[C@@H]2SCN[C@H]12: 10.9
CN(c1cnn[nH]1)[C@H]1CCC[C@@H]2SCN[C@@H]12: 13.1

**C11H11ClO2 (±1 kJ/mol)**

C/C(=C/CC(=O)O)c1ccc(Cl)cc1: 0.0
C/C(=C\CC(=O)O)c1ccc(Cl)cc1: 1.6

**C10H11F2N (±1 kJ/mol)**

C/N=C(\CCF)c1ccc(F)cc1: 0.0
C/N=C(/CCF)c1ccc(F)cc1: 1.0

**C7H8O2S (±1.9 kJ/mol)**

OC(O)/C=C/c1cccs1: 0.0
CCOc1cc(C=O)cs1: 20.9
C#C[C@H]1C[C@H](SC)OC1=O: 96.8
COOc1ccc(S)cc1: 234.9

**C13H18S (±1 kJ/mol)**

C=CC[C@@H]1CC[C@@H](c2cccs2)CC1: 0.0
C=CC[C@@H]1CC[C@H](c2cccs2)CC1: 9.8

**C11H11N3O4 (±1.2 kJ/mol)**

OCCc1ccc(Oc2cnno2)cc1/C=N/O: 0.0
OCCc1ccc(Oc2cnno2)cc1/C=N\O: 6.3

**C14H17F4NO (±1.3 kJ/mol)**

C#C[C@]1(F)CC[C@@]2(NC(C)=O)C[C@H](C(F)(F)F)C[C@@H]2C1: 0.0
C#C[C@]1(F)CC[C@]2(NC(C)=O)C[C@H](C(F)(F)F)C[C@H]2C1: 0.4
C#C[C@]1(F)CC[C@]2(NC(C)=O)C[C@@H](C(F)(F)F)C[C@H]2C1: 1.4
C#C[C@]1(F)CC[C@]2(NC(C)=O)C[C@H](C(F)(F)F)C[C@@H]2C1: 4.3

**C6H9FO (±0.8 kJ/mol)**

OC/C=C(\F)C1CC1: 0.0
OC/C=C(/F)C1CC1: 6.2